Deprotonation enthalpies, calculated (gas phase, 298.15 K, from a machine-learned potential, ±0.5 kcal/mol):

CC(C)c1cc(N(C)C)[nH]n1:

ion formed: atom | deprotonation enthalpy (kcal/mol)
CC(C)c1cc(N(C)C)[n-]n1: N | 352.2

CC(C)c1cc(N)[nH]n1:

CC(C)c1cc(N)[n-]n1: N | 352.9
CC(C)c1cc([NH-])[nH]n1: N | 360.5

CC(C)c1cc([N+](=O)[O-])[nH]n1:

CC(C)c1cc([N+](=O)[O-])[n-]n1: N | 332.8

CC(C)c1ccn[nH]1:

CC(C)c1ccn[n-]1: N | 353.5